# Bond dissociation enthalpies (calculated, gas phase, 298.15 K, from a machine-learned potential, ±0.5 kcal/mol)

## C=Cc1c[nH]c(OC)n1

bond	radicals formed	bond dissociation enthalpy (kcal/mol)
C-C	vinyl radical, [CH]=C + COc1n[c]c[nH]1	123.7
C-H	C=Cc1[c][nH]c(OC)n1 + hydrogen atom, [H]	118.7
C-H	[CH]=Cc1c[nH]c(OC)n1 + hydrogen atom, [H]	112.6
C-O	C=Cc1c[nH][c]n1 + methoxy radical, C[O]	110.2
C-H	C=[C]c1c[nH]c(OC)n1 + hydrogen atom, [H]	106.4
C-H	[CH2]Oc1nc(C=C)c[nH]1 + hydrogen atom, [H]	99.3
N-H	C=CC1=C[N]C(OC)=N1 + hydrogen atom, [H]	83.4
C-O	C=Cc1c[nH]c([O])n1 + methyl radical, [CH3]	55.3

## C=Cc1c[nH]c(S(C)(=O)=O)n1

bond	radicals formed	bond dissociation enthalpy (kcal/mol)
C-C	vinyl radical, [CH]=C + CS(=O)(=O)c1n[c]c[nH]1	123.2
C-H	C=Cc1[c][nH]c(S(C)(=O)=O)n1 + hydrogen atom, [H]	120.8
C-H	[CH]=Cc1c[nH]c(S(C)(=O)=O)n1 + hydrogen atom, [H]	112.2
C-H	C=[C]c1c[nH]c(S(C)(=O)=O)n1 + hydrogen atom, [H]	107.6
C-H	[CH2]S(=O)(=O)c1nc(C=C)c[nH]1 + hydrogen atom, [H]	104.6
N-H	C=CC1=C[N]C(S(C)(=O)=O)=N1 + hydrogen atom, [H]	95.1
C-S	C=Cc1c[nH][c]n1 + C[S](=O)=O	84.8
C-S	C=Cc1c[nH]c([S](=O)=O)n1 + methyl radical, [CH3]	74.2

## C=Cc1c[nH]cn1

bond	radicals formed	bond dissociation enthalpy (kcal/mol)
C-C	vinyl radical, [CH]=C + [c]1c[nH]cn1	122.7
C-H	C=Cc1[c][nH]cn1 + hydrogen atom, [H]	120.4
C-H	C=Cc1c[nH][c]n1 + hydrogen atom, [H]	116.5
C-H	[CH]=Cc1c[nH]cn1 + hydrogen atom, [H]	112.2
C-H	C=[C]c1c[nH]cn1 + hydrogen atom, [H]	107.2
N-H	C=CC1=C[N]C=N1 + hydrogen atom, [H]	91.0

## C=Cc1nc(-c2ccccc2)c[nH]1

bond	radicals formed	bond dissociation enthalpy (kcal/mol)
C-C	C=Cc1n[c]c[nH]1 + phenyl radical, [c]1ccccc1	124.8
C-C	vinyl radical, [CH]=C + [c]1nc(-c2ccccc2)c[nH]1	122.6
C-H	C=Cc1nc(-c2ccccc2)[c][nH]1 + hydrogen atom, [H]	119.6
C-H	C=Cc1nc(-c2cc[c]cc2)c[nH]1 + hydrogen atom, [H]	112.9
C-H	C=Cc1nc(-c2c[c]ccc2)c[nH]1 + hydrogen atom, [H]	112.4
C-H	C=Cc1nc(-c2[c]cccc2)c[nH]1 + hydrogen atom, [H]	112.0
C-H	[CH]=Cc1nc(-c2ccccc2)c[nH]1 + hydrogen atom, [H]	110.7
C-H	C=[C]c1nc(-c2ccccc2)c[nH]1 + hydrogen atom, [H]	106.4
N-H	C=CC1=NC(c2ccccc2)=C[N]1 + hydrogen atom, [H]	85.2

## C=Cc1nc(C(=O)OC)c[nH]1

bond	radicals formed	bond dissociation enthalpy (kcal/mol)
C-C	vinyl radical, [CH]=C + COC(=O)c1c[nH][c]n1	122.8
C-H	C=Cc1nc(C(=O)OC)[c][nH]1 + hydrogen atom, [H]	121.4
C-C	C=Cc1n[c]c[nH]1 + CO[C]=O	112.2
C-H	[CH]=Cc1nc(C(=O)OC)c[nH]1 + hydrogen atom, [H]	110.7
C-H	C=[C]c1nc(C(=O)OC)c[nH]1 + hydrogen atom, [H]	107.2
C-O	C=Cc1nc([C]=O)c[nH]1 + methoxy radical, C[O]	100.2
C-H	[CH2]OC(=O)c1c[nH]c(C=C)n1 + hydrogen atom, [H]	98.9
N-H	C=CC1=NC(C(=O)OC)=C[N]1 + hydrogen atom, [H]	91.4
C-O	C=Cc1nc(C([O])=O)c[nH]1 + methyl radical, [CH3]	87.6

## C=Cc1nc(C(C)(C)C)c[nH]1

bond	radicals formed	bond dissociation enthalpy (kcal/mol)
C-C	vinyl radical, [CH]=C + CC(C)(C)c1c[nH][c]n1	122.2
C-H	C=Cc1nc(C(C)(C)C)[c][nH]1 + hydrogen atom, [H]	119.8
C-H	[CH]=Cc1nc(C(C)(C)C)c[nH]1 + hydrogen atom, [H]	110.7
C-C	C=Cc1n[c]c[nH]1 + tert-butyl radical, C[C](C)C	106.9
C-H	C=[C]c1nc(C(C)(C)C)c[nH]1 + hydrogen atom, [H]	106.4
C-H	[CH2]C(C)(C)c1c[nH]c(C=C)n1 + hydrogen atom, [H]	102.7
N-H	C=CC1=NC(C(C)(C)C)=C[N]1 + hydrogen atom, [H]	87.7
C-C	C=Cc1nc([C](C)C)c[nH]1 + methyl radical, [CH3]	77.6

## C=Cc1nc(C(C)C)c[nH]1

bond	radicals formed	bond dissociation enthalpy (kcal/mol)
C-C	vinyl radical, [CH]=C + CC(C)c1c[nH][c]n1	122.1
C-H	C=Cc1nc(C(C)C)[c][nH]1 + hydrogen atom, [H]	120.0
C-H	[CH]=Cc1nc(C(C)C)c[nH]1 + hydrogen atom, [H]	110.7
C-C	C=Cc1n[c]c[nH]1 + isopropyl radical, C[CH]C	107.6
C-H	C=[C]c1nc(C(C)C)c[nH]1 + hydrogen atom, [H]	106.4
C-H	[CH2]C(C)c1c[nH]c(C=C)n1 + hydrogen atom, [H]	102.5
N-H	C=CC1=NC(C(C)C)=C[N]1 + hydrogen atom, [H]	87.7
C-H	C=Cc1nc([C](C)C)c[nH]1 + hydrogen atom, [H]	86.8
C-C	C=Cc1nc([CH]C)c[nH]1 + methyl radical, [CH3]	78.0

## C=Cc1nc(C(N)=O)c[nH]1

bond	radicals formed	bond dissociation enthalpy (kcal/mol)
C-C	vinyl radical, [CH]=C + NC(=O)c1c[nH][c]n1	122.9
C-H	C=Cc1nc(C(N)=O)[c][nH]1 + hydrogen atom, [H]	122.0
N-H	C=Cc1nc(C([NH])=O)c[nH]1 + hydrogen atom, [H]	115.5
C-H	[CH]=Cc1nc(C(N)=O)c[nH]1 + hydrogen atom, [H]	110.8
C-C	C=Cc1n[c]c[nH]1 + N[C]=O	110.7
C-H	C=[C]c1nc(C(N)=O)c[nH]1 + hydrogen atom, [H]	106.8
C-N	C=Cc1nc([C]=O)c[nH]1 + amino radical, [NH2]	103.3
N-H	C=CC1=NC(C(N)=O)=C[N]1 + hydrogen atom, [H]	90.9